Distorted molecules: computed positions (bohr) and forces (hartree/bohr, ±0.00018); atoms in the order of the SMILES, hydrogens last

C=C(C)CC(=O)N(C)CS

Energy above the relaxed shape: 0.0109 hartree

atom x y z Fx Fy Fz
C1 1.351 3.667 -3.510 0.0254 -0.0213 -0.0309
C2 2.005 2.173 -1.637 0.0015 -0.0121 0.0337
C3 3.883 0.047 -1.827 0.0261 0.0233 -0.0141
C4 0.928 2.584 1.027 0.0207 0.0152 -0.0130
C5 0.197 0.151 2.238 -0.0348 0.0217 -0.0146
O6 1.454 -0.836 3.822 0.0371 -0.0231 0.0316
N7 -2.112 -0.808 1.652 -0.0206 -0.0194 -0.0105
C8 -3.658 -0.150 -0.552 0.0111 0.0265 0.0175
C9 -2.689 -3.267 2.732 0.0266 0.0124 0.0239
S10 -1.277 -5.890 1.122 0.0128 -0.0060 -0.0043
H11 0.039 5.103 -3.316 -0.0236 0.0270 0.0042
H12 2.197 3.356 -5.371 -0.0043 0.0038 0.0056
H13 4.784 0.066 -3.720 -0.0075 -0.0019 0.0093
H14 5.463 0.357 -0.463 -0.0144 -0.0058 -0.0056
H15 3.045 -1.771 -1.531 -0.0047 -0.0105 0.0051
H16 2.455 3.379 2.228 -0.0098 -0.0049 -0.0067
H17 -0.621 3.944 0.952 0.0006 -0.0020 0.0014
H18 -2.966 1.659 -1.295 -0.0077 -0.0064 0.0020
H19 -5.631 0.037 0.045 0.0039 -0.0010 -0.0034
H20 -3.457 -1.503 -2.028 -0.0001 -0.0148 -0.0105
H21 -4.651 -3.591 2.666 -0.0248 -0.0012 -0.0011
H22 -2.032 -3.324 4.732 -0.0070 0.0029 -0.0173
H23 1.090 -5.366 1.935 -0.0064 -0.0023 -0.0023

FC(F)(F)c1ncccc1C1CC1

Energy above the relaxed shape: 0.0204 hartree

atom x y z Fx Fy Fz
F1 2.768 -4.932 -3.374 -0.0001 0.0003 0.0001
C2 1.260 -2.982 -2.949 0.0005 -0.0001 -0.0002
F3 1.790 -1.218 -4.692 -0.0002 -0.0002 0.0001
F4 -1.113 -3.759 -3.383 -0.0002 -0.0001 0.0001
C5 1.558 -1.928 -0.298 -0.0008 0.0000 -0.0005
N6 3.614 -2.716 0.906 -0.0010 0.0010 0.0003
C7 4.023 -1.840 3.233 0.0031 -0.0002 0.0041
C8 2.396 -0.172 4.430 0.0140 0.0238 0.0687
C9 0.265 0.639 3.138 -0.0007 0.0021 0.0035
C10 -0.210 -0.218 0.695 0.0016 -0.0009 0.0001
C11 -2.486 0.637 -0.721 -0.0004 0.0005 0.0002
C12 -3.475 3.280 -0.393 0.0007 -0.0001 0.0001
C13 -2.242 2.522 -2.835 -0.0003 0.0003 -0.0006
H14 5.718 -2.510 4.159 -0.0003 0.0001 -0.0001
H15 2.870 0.605 6.704 -0.0158 -0.0260 -0.0761
H16 -1.051 1.934 4.010 0.0000 0.0000 -0.0001
H17 -3.898 -0.808 -1.009 -0.0001 -0.0002 0.0000
H18 -2.429 4.551 0.814 -0.0002 -0.0001 0.0000
H19 -5.497 3.536 -0.362 -0.0001 0.0000 0.0000
H20 -0.377 3.260 -3.210 -0.0002 -0.0002 0.0001
H21 -3.412 2.248 -4.483 0.0004 0.0001 0.0004

CN(C)C[C@@H](C=O)[C@@H]1CO1

Energy above the relaxed shape: 0.0058 hartree

atom x y z Fx Fy Fz
C1 -3.582 2.281 -0.901 0.0009 0.0006 0.0004
N2 -2.897 -0.380 -0.859 -0.0027 0.0003 0.0001
C3 -4.259 -1.705 -2.841 -0.0440 0.0057 0.0067
C4 -0.183 -0.707 -1.169 -0.0002 -0.0009 -0.0009
C5 1.270 -0.204 1.285 -0.0005 0.0004 0.0001
C6 0.675 -2.240 3.192 -0.0008 0.0003 -0.0001
O7 2.270 -3.407 4.337 0.0006 -0.0005 0.0004
C8 4.056 -0.012 0.803 0.0003 -0.0002 0.0000
C9 5.634 1.787 2.163 -0.0003 0.0004 0.0003
O10 4.853 2.284 -0.382 -0.0001 0.0000 -0.0001
H11 -5.603 2.470 -0.579 -0.0003 -0.0001 0.0000
H12 -3.113 3.173 -2.720 -0.0001 0.0000 0.0001
H13 -2.601 3.309 0.587 -0.0002 -0.0003 -0.0004
H14 -3.838 -3.718 -2.753 -0.0017 0.0003 0.0004
H15 -6.483 -1.426 -2.544 0.0503 -0.0065 -0.0070
H16 -3.764 -1.011 -4.738 -0.0021 0.0005 0.0002
H17 0.577 0.524 -2.662 0.0001 0.0001 0.0000
H18 0.167 -2.657 -1.755 0.0001 0.0003 0.0002
H19 0.622 1.594 2.075 0.0000 0.0000 -0.0001
H20 -1.353 -2.632 3.461 0.0003 0.0001 -0.0001
H21 4.954 -1.695 0.057 0.0000 -0.0001 0.0000
H22 7.629 1.409 2.394 0.0002 0.0000 0.0001
H23 4.774 2.993 3.576 0.0002 -0.0003 -0.0003

FC(F)(F)OC#CCS

Energy above the relaxed shape: 0.1116 hartree

atom x y z Fx Fy Fz
F1 0.834 -1.736 4.621 0.0229 0.0239 0.0444
C2 1.058 -3.551 3.196 -0.0390 -0.1491 -0.1382
F3 3.381 -4.072 1.857 -0.0472 0.0332 0.0566
F4 0.313 -6.095 4.043 0.0282 0.0792 0.0064
O5 -0.874 -3.373 1.122 0.0549 0.0494 0.0154
C6 -0.347 -1.158 -0.185 -0.0322 -0.2816 0.1707
C7 -0.339 0.607 -1.270 0.0302 0.2636 -0.1866
C8 0.045 2.819 -3.105 0.0140 -0.0092 0.1102
S9 -0.856 5.696 -1.327 -0.0448 -0.0021 0.0038
H10 -1.244 2.601 -4.462 -0.0372 -0.0064 -0.0650
H11 2.006 3.168 -3.571 -0.0020 -0.0068 -0.0074
H12 -3.584 5.153 -0.886 0.0521 0.0058 -0.0103

O=[N+]([O-])c1ccc(C2CC2)[nH]1

Energy above the relaxed shape: 0.0113 hartree

atom x y z Fx Fy Fz
O1 -1.855 6.234 3.040 -0.0097 -0.0118 -0.0268
N2 -2.735 5.637 0.892 0.0208 0.0112 0.0437
O3 -4.017 7.024 -0.376 -0.0122 0.0087 -0.0139
C4 -2.129 3.217 -0.014 -0.0049 0.0182 -0.0017
C5 -2.796 2.101 -2.230 -0.0102 0.0104 -0.0044
C6 -1.708 -0.279 -2.146 -0.0020 -0.0396 -0.0264
C7 -0.423 -0.590 0.077 0.0058 0.0159 0.0107
C8 1.085 -2.698 1.096 -0.0209 0.0071 0.0230
C9 2.303 -4.540 -0.594 0.0000 0.0444 -0.0580
C10 3.860 -2.637 0.784 0.0342 -0.0121 0.0142
N11 -0.664 1.685 1.346 0.0181 -0.0288 0.0213
H12 -3.985 2.956 -3.613 -0.0026 0.0005 -0.0064
H13 -1.891 -1.787 -3.559 0.0008 0.0115 0.0076
H14 0.395 -3.436 2.895 0.0020 0.0025 -0.0043
H15 2.089 -4.172 -2.660 0.0006 -0.0048 0.0207
H16 2.477 -6.412 -0.160 0.0004 -0.0435 0.0160
H17 4.798 -1.142 -0.219 -0.0053 0.0046 -0.0059
H18 5.086 -3.413 2.266 -0.0109 0.0055 -0.0028
H19 0.075 2.127 3.058 -0.0040 0.0001 -0.0067

OC/C(O)=C/c1cccs1

Energy above the relaxed shape: 0.0108 hartree

atom x y z Fx Fy Fz
O1 5.082 4.692 -0.935 -0.0144 0.0047 0.0077
C2 3.157 3.485 -2.470 0.0046 0.0151 0.0146
C3 1.905 1.435 -0.970 -0.0345 0.0320 -0.0293
O4 3.407 -0.004 0.347 0.0220 -0.0280 0.0215
C5 -0.604 1.120 -1.075 -0.0115 -0.0370 0.0223
C6 -2.041 -0.973 0.164 0.0117 0.0392 -0.0268
C7 -1.201 -2.935 1.533 0.0437 -0.0277 0.0339
C8 -3.129 -4.498 2.477 -0.0204 -0.0181 0.0083
C9 -5.481 -3.738 1.652 0.0055 -0.0051 0.0055
S10 -5.288 -1.056 -0.139 0.0021 -0.0022 0.0001
H11 4.195 5.685 0.356 0.0097 -0.0105 -0.0133
H12 1.804 4.906 -3.135 0.0010 -0.0071 0.0001
H13 4.178 2.712 -4.053 0.0036 -0.0032 -0.0064
H14 4.996 0.849 0.438 0.0101 0.0027 0.0023
H15 -1.745 2.335 -2.160 -0.0053 0.0167 -0.0133
H16 0.805 -3.345 2.102 -0.0240 0.0121 -0.0135
H17 -2.820 -6.135 3.764 -0.0031 0.0159 -0.0156
H18 -7.284 -4.614 1.985 -0.0008 0.0003 0.0017

CC(=O)CO[SiH2]CCO

Energy above the relaxed shape: 0.0159 hartree

atom x y z Fx Fy Fz
C1 1.331 -5.352 -3.114 -0.0066 0.0275 -0.0368
C2 0.487 -2.942 -1.860 -0.0198 -0.0006 0.0718
O3 -0.580 -2.861 0.278 0.0267 -0.0134 -0.0611
C4 1.141 -0.524 -3.132 0.0086 0.0217 -0.0120
O5 0.208 1.660 -1.909 0.0120 -0.0078 0.0086
Si6 1.459 2.883 0.770 0.0277 -0.0124 -0.0301
C7 -1.063 4.136 2.730 -0.0108 -0.0347 0.0108
C8 -3.165 2.097 3.281 0.0172 0.0254 0.0270
O9 -2.194 -0.058 4.536 -0.0061 0.0123 0.0075
H10 3.368 -5.437 -3.359 0.0024 0.0047 0.0024
H11 0.524 -5.348 -5.089 0.0071 -0.0034 0.0196
H12 0.736 -6.949 -2.123 -0.0120 -0.0233 0.0160
H13 0.310 -0.535 -5.032 0.0018 -0.0014 0.0014
H14 3.254 -0.526 -3.450 -0.0172 0.0030 0.0058
H15 3.241 4.987 -0.121 -0.0097 -0.0105 0.0076
H16 3.101 0.834 1.946 -0.0092 0.0112 -0.0037
H17 -0.171 4.679 4.494 -0.0024 0.0067 0.0050
H18 -1.883 5.706 1.777 -0.0073 0.0175 -0.0041
H19 -4.027 1.600 1.560 -0.0128 -0.0078 -0.0231
H20 -4.600 3.018 4.508 0.0086 -0.0108 -0.0055
H21 -1.620 -1.224 3.285 0.0019 -0.0039 -0.0070

C(=C/c1ccccc1)/CCc1ccccc1

Energy above the relaxed shape: 0.0700 hartree

atom x y z Fx Fy Fz
C1 1.598 -3.806 1.504 0.0216 -0.0097 0.0231
C2 0.983 -2.285 3.458 -0.0194 -0.0128 -0.0424
C3 -1.188 -0.610 3.613 -0.0110 -0.0034 0.0184
C4 -2.845 -0.632 5.644 -0.0087 -0.0102 0.0563
C5 -4.922 1.066 5.916 0.0367 -0.0754 0.0337
C6 -5.435 2.467 3.902 -0.0830 0.1193 0.0042
C7 -3.889 2.737 1.852 0.0399 -0.0376 0.0060
C8 -1.688 1.144 1.818 -0.0161 0.0395 -0.0782
C9 0.188 -4.281 -0.891 0.0764 -0.0201 -0.0098
C10 1.785 -3.635 -3.287 0.0341 0.0302 0.0547
C11 2.222 -0.812 -3.506 -0.0118 0.0079 -0.0028
C12 0.485 0.679 -4.793 -0.0363 -0.0100 -0.0378
C13 0.662 3.306 -5.025 0.0244 0.0116 0.0212
C14 2.628 4.609 -3.697 -0.0006 -0.0837 0.0013
C15 4.426 3.089 -2.313 -0.0356 0.0266 -0.0244
C16 4.151 0.499 -2.297 0.0061 -0.0109 0.0079
H17 3.355 -4.908 1.945 -0.0175 0.0059 -0.0140
H18 2.088 -2.438 5.046 0.0258 -0.0007 0.0363
H19 -2.467 -1.922 7.317 -0.0030 0.0145 -0.0247
H20 -6.055 0.876 7.649 0.0044 0.0082 -0.0138
H21 -7.104 4.168 4.367 0.0439 -0.0534 -0.0248
H22 -4.259 4.041 0.375 -0.0014 0.0075 -0.0094
H23 -0.509 1.213 0.019 -0.0120 0.0022 0.0300
H24 -1.342 -3.183 -0.872 -0.0698 0.0365 -0.0025
H25 -0.195 -6.253 -1.126 -0.0104 -0.0126 0.0066
H26 3.631 -4.560 -2.984 -0.0078 -0.0003 -0.0106
H27 0.857 -4.224 -4.891 -0.0177 -0.0198 -0.0366
H28 -1.141 -0.257 -5.913 0.0282 0.0129 0.0220
H29 -0.682 4.343 -6.187 0.0030 -0.0027 0.0046
H30 2.829 6.527 -3.821 0.0038 0.0459 -0.0017
H31 5.927 3.985 -1.277 0.0032 0.0009 0.0011
H32 5.453 -0.589 -1.211 0.0106 -0.0063 0.0061